# Computed electron affinities of radicals (gas phase, 298.15 K, ±0.02 eV)

radical,anion,electron affinity (eV)
[C]#CCC(=O)N(C)CC(C)C,[C-]#CCC(=O)N(C)CC(C)C,3.293
C#C[CH]C(=O)N(C)CC(C)C,C#C[CH-]C(=O)N(C)CC(C)C,1.849
[C]#CCC(=O)N(C)CC(N)=O,[C-]#CCC(=O)N(C)CC(N)=O,3.832
C#C[CH]C(=O)N(C)CC(N)=O,C#C[CH-]C(=O)N(C)CC(N)=O,2.356
C#CCC(=O)N(C)[CH]C(N)=O,C#CCC(=O)N(C)[CH-]C(N)=O,2.125
C#CCC(=O)N(C)CC([NH])=O,C#CCC(=O)N(C)CC([NH-])=O,3.459
[C]#CCC(=O)N(C)CC=O,[C-]#CCC(=O)N(C)CC=O,3.497
C#C[CH]C(=O)N(C)CC=O,C#C[CH-]C(=O)N(C)CC=O,2.233
C#CCC(=O)N(C)[CH]C=O,C#CCC(=O)N(C)[CH-]C=O,2.300
[C]#CCC(=O)N(C)CCC,[C-]#CCC(=O)N(C)CCC,3.318
C#C[CH]C(=O)N(C)CCC,C#C[CH-]C(=O)N(C)CCC,1.866
[C]#CCC(=O)N(C)CCc1ccccc1,[C-]#CCC(=O)N(C)CCc1ccccc1,3.464
C#C[CH]C(=O)N(C)CCc1ccccc1,C#C[CH-]C(=O)N(C)CCc1ccccc1,1.947
[C]#CCC(=O)N(C)CF,[C-]#CCC(=O)N(C)CF,3.421
C#C[CH]C(=O)N(C)CF,C#C[CH-]C(=O)N(C)CF,2.179